# Enthalpies of homolysis, calculated (gas phase, 298.15 K, ±0.5 kcal/mol)

## CCNC(=O)OCCl

bond: radicals formed, enthalpy of homolysis (kcal/mol)
- C-Cl: [CH2]OC(=O)NCC + chlorine atom ([Cl]), 81.1
- C-C: methyl radical ([CH3]) + [CH2]NC(=O)OCCl, 84.0
- C-O: CCNC([O])=O + [CH2]Cl, 85.0
- C-H: C[CH]NC(=O)OCCl + hydrogen atom ([H]), 93.2
- C-O: CCN[C]=O + [O]CCl, 94.7
- C-N: ethyl radical ([CH2]C) + [NH]C(=O)OCCl, 95.7
- C-H: CCNC(=O)O[CH]Cl + hydrogen atom ([H]), 96.6
- C-H: [CH2]CNC(=O)OCCl + hydrogen atom ([H]), 100.5
- C-N: CC[NH] + O=[C]OCCl, 101.6
- N-H: CC[N]C(=O)OCCl + hydrogen atom ([H]), 108.5

## CCNC(=O)OCO

- C-C: methyl radical ([CH3]) + [CH2]NC(=O)OCO, 84.4
- C-H: C[CH]NC(=O)OCO + hydrogen atom ([H]), 93.7
- C-O: CCNC([O])=O + [CH2]O, 93.9
- C-N: ethyl radical ([CH2]C) + [NH]C(=O)OCO, 97.5
- C-H: CCNC(=O)O[CH]O + hydrogen atom ([H]), 97.9
- C-O: CCN[C]=O + [O]CO, 99.4
- C-O: [CH2]OC(=O)NCC + hydroxyl radical ([OH]), 101.4
- C-H: [CH2]CNC(=O)OCO + hydrogen atom ([H]), 102.4
- C-N: CC[NH] + O=[C]OCO, 103.7
- O-H: CCNC(=O)OC[O] + hydrogen atom ([H]), 107.6
- N-H: CC[N]C(=O)OCO + hydrogen atom ([H]), 109.5

## CCNC(=O)OCS(C)(=O)=O

- C-S: [CH2]OC(=O)NCC + C[S](=O)=O, 68.0
- C-S: CCNC(=O)OC[S](=O)=O + methyl radical ([CH3]), 71.6
- C-C: methyl radical ([CH3]) + [CH2]NC(=O)OCS(C)(=O)=O, 84.9
- C-O: CCNC([O])=O + [CH2]S(C)(=O)=O, 88.7
- C-H: C[CH]NC(=O)OCS(C)(=O)=O + hydrogen atom ([H]), 93.9
- C-N: ethyl radical ([CH2]C) + CS(=O)(=O)COC([NH])=O, 98.3
- C-H: CCNC(=O)O[CH]S(C)(=O)=O + hydrogen atom ([H]), 98.9
- C-O: CCN[C]=O + CS(=O)(=O)C[O], 100.3
- C-H: [CH2]CNC(=O)OCS(C)(=O)=O + hydrogen atom ([H]), 102.5
- C-H: [CH2]S(=O)(=O)COC(=O)NCC + hydrogen atom ([H]), 104.3
- C-N: CC[NH] + CS(=O)(=O)CO[C]=O, 104.6
- N-H: CC[N]C(=O)OCS(C)(=O)=O + hydrogen atom ([H]), 108.7